Computed conformers of O=CC[C@H](CCO)[C@H]1CO1 (gas phase, atoms numbered as in the SMILES, hydrogens last, machine-learned potential, ±0.004 eV):

| conformer | shape | energy above the lowest (eV) |
| --- | --- | --- |
| 1 | O1-C2-C3-C4 -4°; C2-C3-C4-C5 -63°; C3-C4-C5-C6 -40°; C4-C5-C6-O7 -57°; C5-C6-O7-H19 -174° | 0.000 |
| 2 | O1-C2-C3-C4 -3°; C2-C3-C4-C5 79°; C3-C4-C5-C6 -55°; C4-C5-C6-O7 -64°; C5-C6-O7-H19 86°; hydrogen bond O7-H···O1 1.96 Å | 0.011 |
| 3 | O1-C2-C3-C4 -136°; C2-C3-C4-C5 -174°; C3-C4-C5-C6 176°; C4-C5-C6-O7 -58°; C5-C6-O7-H19 -174° | 0.018 |
| 4 | O1-C2-C3-C4 -132°; C2-C3-C4-C5 -180°; C3-C4-C5-C6 58°; C4-C5-C6-O7 54°; C5-C6-O7-H19 177° | 0.034 |
| 5 | O1-C2-C3-C4 3°; C2-C3-C4-C5 62°; C3-C4-C5-C6 170°; C4-C5-C6-O7 -64°; C5-C6-O7-H19 72° | 0.038 |